Effects of one substituent, calculated (gas phase, 298.15 K, from a machine-learned potential, ±0.03 eV):

Bond dissociation enthalpy:

{"substituent": "nitro", "molecule": "C=Cc1cccc(C(=O)C[N+](=O)[O-])c1", "product": "C=Cc1cccc([C]=O)c1 + [CH2][N+](=O)[O-]", "bond_dissociation_enthalpy_ev": 3.477}
{"substituent": "acetyl", "molecule": "C=Cc1cccc(C(=O)CC(C)=O)c1", "product": "C=Cc1cccc([C]=O)c1 + [CH2]C(C)=O", "bond_dissociation_enthalpy_ev": 3.405}
{"substituent": "aminomethyl", "molecule": "C=Cc1cccc(C(=O)CCN)c1", "product": "C=Cc1cccc([C]=O)c1 + [CH2]CN", "bond_dissociation_enthalpy_ev": 3.730}
{"substituent": "acetoxy", "molecule": "C=Cc1cccc(C(=O)COC(C)=O)c1", "product": "C=Cc1cccc([C]=O)c1 + [CH2]OC(C)=O", "bond_dissociation_enthalpy_ev": 3.553}
{"substituent": "hydroxy", "molecule": "C=Cc1cccc(C(=O)CO)c1", "product": "C=Cc1cccc([C]=O)c1 + [CH2]O", "bond_dissociation_enthalpy_ev": 3.599}
{"substituent": "methoxycarbonyl", "molecule": "C=Cc1cccc(C(=O)CC(=O)OC)c1", "product": "C=Cc1cccc([C]=O)c1 + [CH2]C(=O)OC", "bond_dissociation_enthalpy_ev": 3.442}
{"substituent": "methyl", "molecule": "C=Cc1cccc(C(=O)CC)c1", "product": "C=Cc1cccc([C]=O)c1 + [CH2]C", "bond_dissociation_enthalpy_ev": 3.649}
{"substituent": "trifluoromethyl", "molecule": "C=Cc1cccc(C(=O)CC(F)(F)F)c1", "product": "C=Cc1cccc([C]=O)c1 + [CH2]C(F)(F)F", "bond_dissociation_enthalpy_ev": 3.612}
{"substituent": "H", "molecule": "C=Cc1cccc(C(C)=O)c1", "product": "C=Cc1cccc([C]=O)c1 + [CH3]", "bond_dissociation_enthalpy_ev": 3.686}
{"substituent": "hydroxymethyl", "molecule": "C=Cc1cccc(C(=O)CCO)c1", "product": "C=Cc1cccc([C]=O)c1 + [CH2]CO", "bond_dissociation_enthalpy_ev": 3.768}
{"substituent": "amino", "molecule": "C=Cc1cccc(C(=O)CN)c1", "product": "C=Cc1cccc([C]=O)c1 + [CH2]N", "bond_dissociation_enthalpy_ev": 3.362}
{"substituent": "methylsulfonyl", "molecule": "C=Cc1cccc(C(=O)CS(C)(=O)=O)c1", "product": "C=Cc1cccc([C]=O)c1 + [CH2]S(C)(=O)=O", "bond_dissociation_enthalpy_ev": 3.735}

Deprotonation enthalpy:

{"substituent": "acetyl", "molecule": "COC(=O)C(NC(=O)c1ccccc1)C(C)=O", "product": "COC(=O)C([N-]C(=O)c1ccccc1)C(C)=O", "deprotonation_enthalpy_ev": 14.855}
{"substituent": "cyclopropyl", "molecule": "COC(=O)C(NC(=O)c1ccccc1)C1CC1", "product": "COC(=O)C([N-]C(=O)c1ccccc1)C1CC1", "deprotonation_enthalpy_ev": 15.157}
{"substituent": "methoxycarbonyl", "molecule": "COC(=O)C(NC(=O)c1ccccc1)C(=O)OC", "product": "COC(=O)C([N-]C(=O)c1ccccc1)C(=O)OC", "deprotonation_enthalpy_ev": 14.950}
{"substituent": "aminomethyl", "molecule": "COC(=O)C(CN)NC(=O)c1ccccc1", "product": "COC(=O)C(CN)[N-]C(=O)c1ccccc1", "deprotonation_enthalpy_ev": 15.067}
{"substituent": "formyl", "molecule": "COC(=O)C(C=O)NC(=O)c1ccccc1", "product": "COC(=O)C(C=O)[N-]C(=O)c1ccccc1", "deprotonation_enthalpy_ev": 14.826}
{"substituent": "H", "molecule": "COC(=O)CNC(=O)c1ccccc1", "product": "COC(=O)C[N-]C(=O)c1ccccc1", "deprotonation_enthalpy_ev": 15.147}
{"substituent": "carboxy", "molecule": "COC(=O)C(NC(=O)c1ccccc1)C(=O)O", "product": "COC(=O)C([N-]C(=O)c1ccccc1)C(=O)O", "deprotonation_enthalpy_ev": 14.387}
{"substituent": "isopropyl", "molecule": "COC(=O)C(NC(=O)c1ccccc1)C(C)C", "product": "COC(=O)C([N-]C(=O)c1ccccc1)C(C)C", "deprotonation_enthalpy_ev": 15.140}
{"substituent": "hydroxymethyl", "molecule": "COC(=O)C(CO)NC(=O)c1ccccc1", "product": "COC(=O)C(CO)[N-]C(=O)c1ccccc1", "deprotonation_enthalpy_ev": 14.812}
{"substituent": "methyl", "molecule": "COC(=O)C(C)NC(=O)c1ccccc1", "product": "COC(=O)C(C)[N-]C(=O)c1ccccc1", "deprotonation_enthalpy_ev": 15.150}
{"substituent": "vinyl", "molecule": "C=CC(NC(=O)c1ccccc1)C(=O)OC", "product": "C=CC([N-]C(=O)c1ccccc1)C(=O)OC", "deprotonation_enthalpy_ev": 15.065}
{"substituent": "methoxy", "molecule": "COC(=O)C(NC(=O)c1ccccc1)OC", "product": "COC(=O)C([N-]C(=O)c1ccccc1)OC", "deprotonation_enthalpy_ev": 14.980}

Proton affinity:

{"substituent": "ethynyl", "molecule": "C#CC1CCN(S)C1", "product": "C#CC1CC[NH+](S)C1", "proton_affinity_ev": 9.369}
{"substituent": "chloro", "molecule": "SN1CCC(Cl)C1", "product": "S[NH+]1CCC(Cl)C1", "proton_affinity_ev": 9.262}
{"substituent": "cyano", "molecule": "N#CC1CCN(S)C1", "product": "N#CC1CC[NH+](S)C1", "proton_affinity_ev": 8.971}
{"substituent": "phenyl", "molecule": "SN1CCC(c2ccccc2)C1", "product": "S[NH+]1CCC(c2ccccc2)C1", "proton_affinity_ev": 9.447}
{"substituent": "ethyl", "molecule": "CCC1CCN(S)C1", "product": "CCC1CC[NH+](S)C1", "proton_affinity_ev": 9.440}
{"substituent": "amino", "molecule": "NC1CCN(S)C1", "product": "NC1CC[NH+](S)C1", "proton_affinity_ev": 9.636}
{"substituent": "methylsulfonyl", "molecule": "CS(=O)(=O)C1CCN(S)C1", "product": "CS(=O)(=O)C1CC[NH+](S)C1", "proton_affinity_ev": 9.420}
{"substituent": "methylthio", "molecule": "CSC1CCN(S)C1", "product": "CSC1CC[NH+](S)C1", "proton_affinity_ev": 9.500}
{"substituent": "methoxycarbonyl", "molecule": "COC(=O)C1CCN(S)C1", "product": "COC(=O)C1CC[NH+](S)C1", "proton_affinity_ev": 9.644}
{"substituent": "isopropyl", "molecule": "CC(C)C1CCN(S)C1", "product": "CC(C)C1CC[NH+](S)C1", "proton_affinity_ev": 9.446}
{"substituent": "acetamido", "molecule": "CC(=O)NC1CCN(S)C1", "product": "CC(=O)NC1CC[NH+](S)C1", "proton_affinity_ev": 9.949}
{"substituent": "tert-butyl", "molecule": "CC(C)(C)C1CCN(S)C1", "product": "CC(C)(C)C1CC[NH+](S)C1", "proton_affinity_ev": 9.491}